Calculated positions (bohr), a molecule relaxed and distorted. Atoms in the order of the SMILES, hydrogens last

# C[Si](C)(C)/C=C/[C@@H]1C[C@H]1C(N)=O

Relaxed:
atom x y z
C1 2.219 6.348 2.629
Si2 -0.156 3.739 2.456
C3 -0.282 2.016 5.533
C4 -3.326 5.115 1.718
C5 0.762 1.516 -0.109
C6 1.207 -0.954 0.243
C7 1.882 -2.818 -1.735
C8 1.615 -2.277 -4.476
C9 -0.244 -4.047 -3.234
C10 0.024 -6.786 -3.795
N11 -2.168 -8.126 -3.774
O12 2.061 -7.771 -4.216
H13 2.351 7.350 0.832
H14 4.092 5.615 3.080
H15 1.706 7.721 4.079
H16 -1.673 0.495 5.493
H17 -0.813 3.306 7.050
H18 1.547 1.198 6.017
H19 -4.765 3.645 1.608
H20 -3.303 6.111 -0.086
H21 -3.903 6.461 3.170
H22 0.972 2.246 -2.022
H23 1.047 -1.741 2.133
H24 3.358 -4.149 -1.249
H25 2.965 -3.159 -5.725
H26 0.897 -0.456 -5.050
H27 -2.123 -3.324 -2.883
H28 -3.844 -7.292 -3.505
H29 -2.099 -9.973 -4.190

0.0130 hartree higher:
atom x y z
C1 2.219 6.307 2.633
Si2 -0.222 3.750 2.455
C3 -0.256 2.080 5.581
C4 -3.302 5.140 1.735
C5 0.735 1.527 -0.168
C6 1.213 -0.942 0.218
C7 1.934 -2.811 -1.728
C8 1.558 -2.326 -4.481
C9 -0.239 -4.020 -3.245
C10 0.047 -6.794 -3.801
N11 -2.161 -8.161 -3.806
O12 2.096 -7.768 -4.201
H13 2.398 7.315 0.796
H14 4.171 5.555 3.031
H15 1.681 7.711 4.072
H16 -1.719 0.544 5.507
H17 -0.825 3.306 7.085
H18 1.555 1.194 6.017
H19 -4.750 3.657 1.632
H20 -3.272 6.165 -0.122
H21 -3.850 6.381 3.189
H22 0.998 2.272 -1.961
H23 1.046 -1.789 2.124
H24 3.415 -4.142 -1.230
H25 2.997 -3.119 -5.667
H26 0.919 -0.418 -5.052
H27 -2.219 -3.308 -2.850
H28 -3.838 -7.249 -3.556
H29 -2.043 -10.016 -4.229